Calculated proton affinities of CC(C)OC(=O)CC1CO1 (gas phase, 298.15 K, ±0.02 eV)

ion formed: atom | proton affinity (eV)
- CC(C)OC(=[OH+])CC1CO1: O | 9.123
- CC(C)[OH+]C(=O)CC1CO1: O | 8.532